## Conformers of NC(=O)c1ccc2c(F)c[nH]c2c1, calculated (gas phase, atoms numbered as in the SMILES, hydrogens last, from a machine-learned potential, ±0.4 kJ/mol)

conformer: shape | relative energy (kJ/mol)
1: H14-N1-C2-O3 10°; N1-C2-C4-C5 -18° | 0.00
2: H14-N1-C2-O3 -156°; N1-C2-C4-C5 -159° | 4.02